Calculated reaction enthalpies from bond strengths (gas phase, 298.15 K, bond dissociation enthalpies in kJ/mol, ±1.8 kJ/mol)

NCC1C=C1 + ClCl -> NCC1C=C1Cl + Cl
Broken: C-H in NCC1C=C1 449.2, Cl-Cl in ClCl 242.0
Formed: C-Cl in NCC1C=C1Cl 378.9, H-Cl in Cl 431.1
ΔH = 691.2 - 810.0 = -118.8 kJ/mol